Tautomers, computed (gas phase, 298.15 K, machine-learned potential, ±0.016 eV)

tautomer A: tautomer B; ΔH (A to B) (eV); ΔG (A to B) (eV); B at equilibrium (%)
C=CCSC=CO: C=CCSCC=O; -0.232; -0.234; >99
C=CCSC=CS: C=CCSCC=S; 0.038; 0.081; 4
C=CCSC=C[N+](=O)[O-]: C=CCSC=C=[N+]([O-])O; 1.671; 1.608; <1
C=CSC(C=C)C(=O)O: C=CSC(C=C)=C(O)O; 0.552; 0.563; <1
C=CSC(C=C)C=O: C=CSC(C=C)=CO; -0.054; -0.035; 79
C#CCC(=C)C=CS: C#CCC(=C)CC=S; 0.208; 0.198; <1